Effects of one substituent (computed, isolated molecules, 298.15 K, ±2 kJ/mol):

**Bond dissociation enthalpy**

substituent,molecule,product,bond dissociation enthalpy (kJ/mol)
methoxy,COCOC(=O)NCC(C)=O,COCO[C]=O + CC(=O)C[NH],421
methylthio,CSCOC(=O)NCC(C)=O,CSCO[C]=O + CC(=O)C[NH],424
ethyl,CCCOC(=O)NCC(C)=O,CCCO[C]=O + CC(=O)C[NH],426
tert-butyl,CC(=O)CNC(=O)OCC(C)(C)C,CC(=O)C[NH] + CC(C)(C)CO[C]=O,426
isopropyl,CC(=O)CNC(=O)OCC(C)C,CC(=O)C[NH] + CC(C)CO[C]=O,427
amino,CC(=O)CNC(=O)OCN,CC(=O)C[NH] + NCO[C]=O,427
vinyl,C=CCOC(=O)NCC(C)=O,C=CCO[C]=O + CC(=O)C[NH],428
methoxycarbonyl,COC(=O)COC(=O)NCC(C)=O,COC(=O)CO[C]=O + CC(=O)C[NH],433
acetamido,CC(=O)CNC(=O)OCNC(C)=O,CC(=O)C[NH] + CC(=O)NCO[C]=O,433
carbamoyl,CC(=O)CNC(=O)OCC(N)=O,CC(=O)C[NH] + NC(=O)CO[C]=O,436
carboxy,CC(=O)CNC(=O)OCC(=O)O,CC(=O)C[NH] + O=[C]OCC(=O)O,437
nitro,CC(=O)CNC(=O)OC[N+](=O)[O-],CC(=O)C[NH] + O=[C]OC[N+](=O)[O-],448

substituent,molecule,product,bond dissociation enthalpy (kJ/mol)
ethyl,CCCC(C)CC(=O)OC,[CH2]C(CCC)CC(=O)OC + [H],425
carbamoyl,COC(=O)CC(C)CC(N)=O,[CH2]C(CC(N)=O)CC(=O)OC + [H],426
hydroxymethyl,COC(=O)CC(C)CCO,[CH2]C(CCO)CC(=O)OC + [H],426
dimethylamino,COC(=O)CC(C)CN(C)C,[CH2]C(CC(=O)OC)CN(C)C + [H],426
phenyl,COC(=O)CC(C)Cc1ccccc1,[CH2]C(CC(=O)OC)Cc1ccccc1 + [H],426
hydroxy,COC(=O)CC(C)CO,[CH2]C(CO)CC(=O)OC + [H],427
cyclopropyl,COC(=O)CC(C)CC1CC1,[CH2]C(CC(=O)OC)CC1CC1 + [H],427
benzyl,COC(=O)CC(C)CCc1ccccc1,[CH2]C(CCc1ccccc1)CC(=O)OC + [H],427
methoxy,COCC(C)CC(=O)OC,[CH2]C(COC)CC(=O)OC + [H],428
methylsulfonyl,COC(=O)CC(C)CS(C)(=O)=O,[CH2]C(CC(=O)OC)CS(C)(=O)=O + [H],428
ethynyl,C#CCC(C)CC(=O)OC,C#CCC([CH2])CC(=O)OC + [H],428
fluoro,COC(=O)CC(C)CF,[CH2]C(CF)CC(=O)OC + [H],430

**Hydrolysis of the C(=O)-O bond with O**

substituent,molecule,product,reaction enthalpy (kJ/mol)
nitro,NC(Cc1ccccc1)C(=O)OC[N+](=O)[O-],NC(Cc1ccccc1)C(=O)O + O=[N+]([O-])CO,-2
methylthio,CSCOC(=O)C(N)Cc1ccccc1,CSCO + NC(Cc1ccccc1)C(=O)O,7
trifluoromethyl,NC(Cc1ccccc1)C(=O)OCC(F)(F)F,NC(Cc1ccccc1)C(=O)O + OCC(F)(F)F,8
cyano,N#CCOC(=O)C(N)Cc1ccccc1,N#CCO + NC(Cc1ccccc1)C(=O)O,9
mercapto,NC(Cc1ccccc1)C(=O)OCS,NC(Cc1ccccc1)C(=O)O + OCS,10
amino,NCOC(=O)C(N)Cc1ccccc1,NC(Cc1ccccc1)C(=O)O + NCO,14
hydroxymethyl,NC(Cc1ccccc1)C(=O)OCCO,NC(Cc1ccccc1)C(=O)O + OCCO,17
H,COC(=O)C(N)Cc1ccccc1,CO + NC(Cc1ccccc1)C(=O)O,19
methyl,CCOC(=O)C(N)Cc1ccccc1,CCO + NC(Cc1ccccc1)C(=O)O,19
dimethylamino,CN(C)COC(=O)C(N)Cc1ccccc1,CN(C)CO + NC(Cc1ccccc1)C(=O)O,20
tert-butyl,CC(C)(C)COC(=O)C(N)Cc1ccccc1,CC(C)(C)CO + NC(Cc1ccccc1)C(=O)O,22
isopropyl,CC(C)COC(=O)C(N)Cc1ccccc1,CC(C)CO + NC(Cc1ccccc1)C(=O)O,22